Geometry (calculated, gas phase, Å, at the energy minimum)

32
C13H16N2O
H 2.09 4.63 1.26
H -3.72 -0.02 -0.38
C 0.06 0.08 0.97
H 0.96 -1.78 -0.66
H -0.35 -0.83 1.39
H 1.54 -3.42 -0.53
C 2.87 3.90 1.49
C -3.18 -0.69 0.27
H -1.89 0.30 -1.74
C 1.11 2.43 -0.09
C -0.58 -3.27 -0.36
H -0.67 -0.94 -1.92
C -1.23 -0.37 -1.18
H 1.50 3.33 -0.52
C 0.74 -2.81 -0.94
O 2.31 2.71 2.01
H -3.86 -1.47 0.62
H -0.05 1.97 -1.83
C 1.46 2.02 1.19
C 0.23 1.64 -0.83
H -2.84 -0.12 1.14
C 0.80 -2.91 -2.40
N 0.83 -2.96 -3.56
H 1.21 0.55 2.72
N -2.08 -1.29 -0.45
C -0.31 0.47 -0.33
H 3.51 4.30 2.28
H -0.63 -4.32 -0.10
H -2.52 -3.12 0.33
H 3.46 3.71 0.60
C -1.71 -2.58 -0.15
C 0.93 0.85 1.72

Structure: COc1ccc(CN(C)/C=C\CC#N)cc1

31
C12H16ClNO
C 0.19 2.40 -1.35
H 0.27 5.63 -1.14
C 0.07 4.66 -0.69
C 0.49 1.47 -2.34
H -2.70 -2.74 -0.34
C 0.96 -2.14 2.22
H -2.73 -1.13 0.41
C -0.09 -0.35 -0.85
C -2.35 -2.16 0.52
H -2.78 -2.58 1.42
C 0.35 0.12 -2.10
N -0.91 -2.21 0.60
H 0.84 1.83 -3.30
H -1.00 -2.69 2.57
C 2.12 -1.62 1.46
H 0.79 -2.29 -0.58
C -0.31 -2.34 1.82
C -0.39 0.59 0.13
H -0.98 4.61 -0.39
H 1.85 -0.92 0.68
H 1.16 -2.44 3.24
O 0.36 3.70 -1.69
H -0.50 2.65 0.68
H 2.84 -1.15 2.12
Cl 3.07 -2.93 0.62
C -0.20 -1.84 -0.60
H 0.59 -0.59 -2.88
C -0.25 1.96 -0.11
H -0.73 -2.29 -1.45
H 0.70 4.53 0.19
H -0.72 0.25 1.10

Structure: COc1ccc(CN(C)/C=C\CCl)cc1

31
C12H16FNO
H 3.02 2.38 -0.73
H 0.90 -0.62 3.86
C 2.69 1.52 1.18
C 0.65 -1.09 2.91
C -1.38 -1.44 -2.01
H 0.84 -2.16 3.01
C -4.03 1.02 -2.26
H 1.41 -2.28 0.77
H 2.28 -0.97 0.00
H -3.45 1.94 -2.38
C -0.26 -1.72 -1.26
H -4.44 0.98 -1.26
H -2.34 1.43 -0.46
O -3.23 -0.12 -2.53
C 2.78 1.41 -0.30
N 1.48 -0.54 1.86
H -0.41 -0.94 2.72
H -1.69 -2.09 -2.82
H 1.87 1.03 -0.76
H 2.11 0.95 3.09
C 2.09 0.67 2.05
F 3.82 0.55 -0.70
H 0.32 -2.61 -1.48
C -1.77 0.54 -0.70
C -2.14 -0.30 -1.74
C 1.39 -1.20 0.58
C 0.14 -0.88 -0.21
H 3.18 2.36 1.64
H -0.34 0.91 0.85
C -0.63 0.25 0.05
H -4.83 1.00 -2.99

Structure: COc1ccc(CN(C)/C=C\CF)cc1